One bond to hydrogen stretched or pressed: calculated positions (Å) and forces (eV/Å, ±0.009); atoms in the order of the SMILES, hydrogens last

molecule                      bond     relaxed length (Å)  length (Å)  force on H, away from its neighbour (eV/Å)  energy above the relaxed shape (eV)
O=C(/C=C(/O)C1CCC1)Cc1ccncc1  C12–H28  1.082               1.406       -4.763                                      1.042

# O=C(/C=C(/O)C1CCC1)Cc1ccncc1

atom  x (Å)   y (Å)   z (Å)   Fx (eV/Å)  Fy (eV/Å)  Fz (eV/Å)
O1    0.177   2.034   0.265   0.020      0.022      -0.012
C2    -0.654  1.193   -0.030  -0.029     -0.026     0.017
C3    -0.390  -0.054  -0.753  0.021      0.017      -0.005
C4    0.779   -0.415  -1.327  -0.034     -0.037     0.001
O5    0.903   -1.607  -1.959  -0.006     0.003      0.004
C6    2.041   0.361   -1.362  0.033      0.031      -0.002
C7    3.294   -0.271  -0.694  -0.008     0.027      0.009
C8    4.139   0.319   -1.843  -0.010     0.007      0.017
C9    2.849   0.412   -2.684  -0.006     0.032      -0.016
C10   -2.110  1.383   0.389   -0.010     0.034      -0.051
C11   -2.502  0.369   1.428   0.254      0.261      0.032
C12   -1.880  0.355   2.675   2.871      2.773      0.907
C13   -2.246  -0.610  3.602   0.249      0.152      0.233
N14   -3.172  -1.549  3.377   0.004      0.058      -0.088
C15   -3.763  -1.529  2.182   0.003      0.014      -0.033
C16   -3.466  -0.604  1.186   0.003      -0.062     0.118
H17   -1.226  -0.741  -0.825  -0.002     -0.006     -0.001
H18   0.079   -2.096  -1.879  0.011      0.012      0.003
H19   1.863   1.354   -0.965  0.001      -0.022     -0.004
H20   3.255   -1.356  -0.751  -0.004     -0.022     0.001
H21   3.512   0.039   0.325   0.001      -0.010     -0.008
H22   4.955   -0.285  -2.232  0.004      0.001      -0.002
H23   4.516   1.308   -1.586  0.002      0.001      -0.002
H24   2.694   -0.491  -3.269  -0.003     -0.018     -0.009
H25   2.704   1.287   -3.314  0.005      -0.016     0.014
H26   -2.755  1.285   -0.486  0.005      -0.006     0.009
H27   -2.199  2.393   0.783   0.001      -0.018     0.014
H28   -0.890  1.303   2.990   -3.349     -3.201     -1.106
H29   -1.774  -0.635  4.576   -0.011     -0.006     -0.014
H30   -4.513  -2.291  2.010   -0.017     -0.015     -0.003
H31   -3.987  -0.643  0.239   -0.001     0.018      -0.024